Computed bonds broken and formed (gas phase, 298.15 K, bond dissociation enthalpies in kJ/mol, ±2 kJ/mol)

CCC(C)CCC=O + Cl → O=CCCl + CCC(C)C
Broken: C-C in CCC(C)CCC=O 344, Cl-H in Cl 431
Formed: C-Cl in O=CCCl 312, C-H in CCC(C)C 425
ΔH = 775 - 737 = 38 kJ/mol

N#Cc1cccc([N+](=O)[O-])c1 + Br → N#Cc1ccc(Br)c([N+](=O)[O-])c1 + [H][H]
Broken: C-H in N#Cc1cccc([N+](=O)[O-])c1 486, Br-H in Br 365
Formed: C-Br in N#Cc1ccc(Br)c([N+](=O)[O-])c1 325, H-H in [H][H] 435
ΔH = 851 - 760 = 91 kJ/mol